Calculated deprotonation enthalpies (gas phase, 298.15 K, ±0.5 kcal/mol):

**C#CCCC(C#N)c1ccc(N)cc1**

ion formed                  atom  deprotonation enthalpy (kcal/mol)
C#CCC[C-](C#N)c1ccc(N)cc1   C     354.1
C#CCCC(C#N)c1ccc([NH-])cc1  N     358.1
[C-]#CCCC(C#N)c1ccc(N)cc1   C     368.9

**CC[N+](=O)[O-]**

ion formed          atom  deprotonation enthalpy (kcal/mol)
C[CH-][N+](=O)[O-]  C     357.0